Conformers, computed (gas phase, atoms numbered as in the SMILES, hydrogens last, ±0.4 kJ/mol)

NS(=O)(=O)C[C@@H]1CO1:

conformer: shape | relative energy (kJ/mol)
1: H9-N1-S2-O3 -56°; N1-S2-C5-C6 -64°; S2-C5-C6-C7 142° | 0.00
2: H9-N1-S2-O3 3°; N1-S2-C5-C6 67°; S2-C5-C6-C7 -94° | 4.23
3: H9-N1-S2-O3 8°; N1-S2-C5-C6 -61°; S2-C5-C6-C7 -86° | 4.34
4: H9-N1-S2-O3 1°; N1-S2-C5-C6 -177°; S2-C5-C6-C7 -86° | 4.39
5: H9-N1-S2-O3 -23°; N1-S2-C5-C6 -72°; S2-C5-C6-C7 143° | 4.71

NS(=O)(=O)CCO:

1: H8-N1-S2-O3 134°; N1-S2-C5-C6 -70°; S2-C5-C6-O7 -72°; C5-C6-O7-H14 57°; hydrogen bond O7-H···O3 2.06 Å | 0.00
2: H8-N1-S2-O3 127°; N1-S2-C5-C6 -170°; S2-C5-C6-O7 75°; C5-C6-O7-H14 -58°; hydrogen bond O7-H···O3 2.11 Å | 1.55
3: H8-N1-S2-O3 142°; N1-S2-C5-C6 -54°; S2-C5-C6-O7 80°; C5-C6-O7-H14 -57° | 4.54
4: H8-N1-S2-O3 -63°; N1-S2-C5-C6 -72°; S2-C5-C6-O7 65°; C5-C6-O7-H14 -176°; hydrogen bond N1-H···O7 2.21 Å | 4.69
5: H8-N1-S2-O3 4°; N1-S2-C5-C6 -180°; S2-C5-C6-O7 180°; C5-C6-O7-H14 -179° | 12.15

NS(=O)(=O)CCc1ccccc1:

1: H13-N1-S2-O3 44°; N1-S2-C5-C6 -76°; S2-C5-C6-C7 64°; C5-C6-C7-C8 71° | 0.00
2: H13-N1-S2-O3 -5°; N1-S2-C5-C6 64°; S2-C5-C6-C7 179°; C5-C6-C7-C8 88° | 2.03
3: H13-N1-S2-O3 -3°; N1-S2-C5-C6 180°; S2-C5-C6-C7 180°; C5-C6-C7-C8 89° | 2.40
4: H13-N1-S2-O3 -126°; N1-S2-C5-C6 171°; S2-C5-C6-C7 74°; C5-C6-C7-C8 79° | 9.38
5: H13-N1-S2-O3 -11°; N1-S2-C5-C6 66°; S2-C5-C6-C7 93°; C5-C6-C7-C8 84° | 11.31

NS(=O)(=O)CO:

1: H7-N1-S2-O3 135°; N1-S2-C5-O6 67°; S2-C5-O6-H11 57° | 0.00
2: H7-N1-S2-O3 -134°; N1-S2-C5-O6 54°; S2-C5-O6-H11 -61° | 5.15
3: H7-N1-S2-O3 0°; N1-S2-C5-O6 -170°; S2-C5-O6-H11 57° | 6.41
4: H7-N1-S2-O3 -131°; N1-S2-C5-O6 180°; S2-C5-O6-H11 -179° | 25.23

NS(=O)(=O)CS:

1: H7-N1-S2-O3 14°; N1-S2-C5-S6 63°; S2-C5-S6-H11 63° | 0.00
2: H7-N1-S2-O3 -52°; N1-S2-C5-S6 -58°; S2-C5-S6-H11 -60° | 0.13
3: H7-N1-S2-O3 124°; N1-S2-C5-S6 -58°; S2-C5-S6-H11 75° | 4.11
4: H7-N1-S2-O3 1°; N1-S2-C5-S6 -177°; S2-C5-S6-H11 63° | 5.15

NS(=O)(=O)C[SiH3]:

1: H7-N1-S2-O3 0°; N1-S2-C5-Si6 72° | 0.00
2: H7-N1-S2-O3 -128°; N1-S2-C5-Si6 180° | 0.63